# Calculated conformers (gas phase, atoms numbered as in the SMILES, hydrogens last, ±0.1 kcal/mol)

## COC[C@H](CN)CO

conformer: shape | relative energy (kcal/mol)
1: C1-O2-C3-C4 178°; O2-C3-C4-C5 61°; C3-C4-C5-N6 174°; C4-C5-N6-H17 -73°; C3-C4-C7-O8 -166°; hydrogen bond O8-H···N6 1.99 Å | 0.00
2: C1-O2-C3-C4 -177°; O2-C3-C4-C5 69°; C3-C4-C5-N6 64°; C4-C5-N6-H17 -169°; C3-C4-C7-O8 73°; hydrogen bond O8-H···O2 1.98 Å | 0.48
3: C1-O2-C3-C4 -174°; O2-C3-C4-C5 -167°; C3-C4-C5-N6 -65°; C4-C5-N6-H17 73°; C3-C4-C7-O8 58°; hydrogen bond O8-H···N6 2.00 Å | 0.48
4: C1-O2-C3-C4 180°; O2-C3-C4-C5 69°; C3-C4-C5-N6 -177°; C4-C5-N6-H17 66°; C3-C4-C7-O8 77°; hydrogen bond O8-H···O2 2.02 Å | 0.70
5: C1-O2-C3-C4 -176°; O2-C3-C4-C5 -177°; C3-C4-C5-N6 -62°; C4-C5-N6-H17 170°; C3-C4-C7-O8 -73°; hydrogen bond O8-H···O2 1.96 Å | 1.45

## CNc1cc(C(=O)Cc2cccnn2)c2nccnc2c1

1: C1-N2-C3-C4 168°; C4-C5-C6-O7 35°; C5-C6-C8-C9 42°; C6-C8-C9-C10 -137° | 0.00
2: C1-N2-C3-C4 169°; C4-C5-C6-O7 -33°; C5-C6-C8-C9 -156°; C6-C8-C9-C10 -69° | 0.63
3: C1-N2-C3-C4 -168°; C4-C5-C6-O7 -33°; C5-C6-C8-C9 -150°; C6-C8-C9-C10 -71° | 0.68
4: C1-N2-C3-C4 168°; C4-C5-C6-O7 -30°; C5-C6-C8-C9 -46°; C6-C8-C9-C10 -41° | 1.15
5: C1-N2-C3-C4 169°; C4-C5-C6-O7 -38°; C5-C6-C8-C9 -72°; C6-C8-C9-C10 -74° | 1.41

## N[C@H](c1ccccc1)S(=O)(=O)N[C@H]1C[C@H]2C[C@H]3CC[C@H]3C[C@H]2N1

1: H24-N1-C2-C3 180°; N1-C2-C3-C4 165°; N1-C2-S9-O10 -45°; C2-S9-N12-C13 84°; S9-N12-C13-C14 111° | 0.00
2: H24-N1-C2-C3 -174°; N1-C2-C3-C4 -26°; N1-C2-S9-O10 -178°; C2-S9-N12-C13 -101°; S9-N12-C13-C14 167° | 0.69
3: H24-N1-C2-C3 -51°; N1-C2-C3-C4 -48°; N1-C2-S9-O10 177°; C2-S9-N12-C13 67°; S9-N12-C13-C14 152°; hydrogen bond N23-H···N1 2.26 Å | 1.01
4: H24-N1-C2-C3 -178°; N1-C2-C3-C4 -17°; N1-C2-S9-O10 -174°; C2-S9-N12-C13 100°; S9-N12-C13-C14 94° | 2.05
5: H24-N1-C2-C3 177°; N1-C2-C3-C4 124°; N1-C2-S9-O10 -64°; C2-S9-N12-C13 97°; S9-N12-C13-C14 84° | 2.49